## Enthalpies of isomers (calculated, isolated molecules, 298.15 K)

### C13H18N2OS3 (±0.3 kcal/mol)

{"isomer": "c1cnc(SC[C@@]23SCCCC[C@@H]2COCS3)cn1", "relative_enthalpy_kcal_per_mol": 0.0}
{"isomer": "c1cnc(SC[C@@]23SCCCC[C@H]2COCS3)cn1", "relative_enthalpy_kcal_per_mol": 2.8}

### C7H9F3OS (±0.2 kcal/mol)

{"isomer": "C=C[C@@H](S)OC/C=C/C(F)(F)F", "relative_enthalpy_kcal_per_mol": 0.0}
{"isomer": "C=C[C@@H](S)OC/C=C\\C(F)(F)F", "relative_enthalpy_kcal_per_mol": 2.3}

### C6H9BrO2S (±0.5 kcal/mol)

{"isomer": "CC(=O)CCC(=O)SCBr", "relative_enthalpy_kcal_per_mol": 0.0}
{"isomer": "CC(=O)CCOC(=S)CBr", "relative_enthalpy_kcal_per_mol": 14.4}
{"isomer": "CC(=O)CCC(=S)OCBr", "relative_enthalpy_kcal_per_mol": 14.6}
{"isomer": "CS(=O)(=O)C1=CCC[C@@H]1Br", "relative_enthalpy_kcal_per_mol": 18.7}
{"isomer": "CS(=O)(=O)[C@@H]1CCC=C1Br", "relative_enthalpy_kcal_per_mol": 19.6}

### C16H27N3O4S (±0.3 kcal/mol)

{"isomer": "C=C[C@@H]1CO[C@@H]2SCC[C@@H]2C[C@](/C(N)=N/O)([C@H](O)[C@@H]2CNOC2)C1", "relative_enthalpy_kcal_per_mol": 0.0}
{"isomer": "C=C[C@@H]1CO[C@@H]2SCC[C@H]2C[C@@](/C(N)=N/O)([C@H](O)[C@H]2CNOC2)C1", "relative_enthalpy_kcal_per_mol": 1.2}
{"isomer": "C=C[C@@H]1CO[C@@H]2SCC[C@H]2C[C@](/C(N)=N/O)([C@@H](O)[C@H]2CNOC2)C1", "relative_enthalpy_kcal_per_mol": 2.5}
{"isomer": "C=C[C@@H]1CO[C@@H]2SCC[C@H]2C[C@](/C(N)=N\\O)([C@@H](O)[C@H]2CNOC2)C1", "relative_enthalpy_kcal_per_mol": 10.6}

### C14H26F2N2O4S2 (±0.3 kcal/mol)

{"isomer": "NS(=O)(=O)[C@H]1CC[C@H](NS(=O)(=O)[C@@H]2CCC[C@H](C(F)F)CC2)CC1", "relative_enthalpy_kcal_per_mol": 0.0}
{"isomer": "NS(=O)(=O)[C@H]1CC[C@@H](NS(=O)(=O)[C@@H]2CCC[C@H](C(F)F)CC2)CC1", "relative_enthalpy_kcal_per_mol": 0.6}
{"isomer": "NS(=O)(=O)[C@H]1CC[C@@H](NS(=O)(=O)[C@@H]2CCC[C@@H](C(F)F)CC2)CC1", "relative_enthalpy_kcal_per_mol": 0.8}
{"isomer": "NS(=O)(=O)[C@H]1CC[C@H](NS(=O)(=O)[C@@H]2CCC[C@@H](C(F)F)CC2)CC1", "relative_enthalpy_kcal_per_mol": 3.0}

### C9H16O (±0.2 kcal/mol)

{"isomer": "COC[C@@H]1C[C@H]1C1CCC1", "relative_enthalpy_kcal_per_mol": 0.0}
{"isomer": "COC[C@@H]1C[C@@H]1C1CCC1", "relative_enthalpy_kcal_per_mol": 0.9}